Isomers, computed (isolated molecules, 298.15 K):

**C12H16N2O3S (±1.2 kJ/mol)**

| isomer | ΔH relative to the lowest isomer listed (kJ/mol) |
| --- | --- |
| CS(=O)(=O)[C@]1(O)[C@@H]2CC[C@@]21CNc1cccnc1 | 10.7 |
| CS(=O)(=O)[C@]1(O)[C@H]2CC[C@]21CNc1cccnc1 | 0.0 |

**C8H14O2S (±0.9 kJ/mol)**

| isomer | ΔH relative to the lowest isomer listed (kJ/mol) |
| --- | --- |
| COC/C=C\[C@H]1C[C@H]1[S@](C)=O | 8.1 |
| COC/C=C\[C@H]1C[C@H]1[S@@](C)=O | 8.0 |
| COC/C=C/[C@H]1C[C@H]1[S@@](C)=O | 1.5 |
| COC/C=C/[C@H]1C[C@@H]1[S@](C)=O | 0.0 |

**C7H17NO2Si (±2 kJ/mol)**

| isomer | ΔH relative to the lowest isomer listed (kJ/mol) |
| --- | --- |
| C[C@H](CN(C)C)OC(=O)C[SiH3] | 191.7 |
| C[Si](C)(C)CC(=O)[C@H](O)CN | 53.8 |
| C[Si](C)(C)COC(=O)CCN | 49.0 |
| CN(CO)C(=O)C[Si](C)(C)C | 29.7 |
| C[Si](C)(C)CC(=O)OCCN | 22.4 |
| C[Si](C)(C)[C@H](CN)CC(=O)O | 9.0 |
| C[Si](C)(C)[C@H](CO)CC(N)=O | 8.7 |
| C[Si](C)(C)[C@H](CCN)C(=O)O | 0.0 |

**C10H11NOS (±2 kJ/mol)**

| isomer | ΔH relative to the lowest isomer listed (kJ/mol) |
| --- | --- |
| C#CCC(=O)N(C)Cc1cccs1 | 17.1 |
| C=C[C@H](S)O/C=C\c1ccncc1 | 0.0 |